**Acidities, calculated (isolated molecules, 298.15 K, machine-learned potential, ±2 kJ/mol)**

C#CCC1=NNCC1:

| ion formed | atom | deprotonation enthalpy (kJ/mol) |
| --- | --- | --- |
| C#CCC1=N[N-]CC1 | N | 1554 |
| [C-]#CCC1=NNCC1 | C | 1569 |

C=CCC1=NNCC1:

| ion formed | atom | deprotonation enthalpy (kJ/mol) |
| --- | --- | --- |
| C=CCC1=N[N-]CC1 | N | 1561 |

CC#CC1=NNCC1:

| ion formed | atom | deprotonation enthalpy (kJ/mol) |
| --- | --- | --- |
| CC#CC1=N[N-]CC1 | N | 1527 |

CC(=O)CC1=NNCC1:

| ion formed | atom | deprotonation enthalpy (kJ/mol) |
| --- | --- | --- |
| CC(=O)[CH-]C1=NNCC1 | C | 1460 |
| [CH2-]C(=O)CC1=NNCC1 | C | 1510 |
| CC(=O)CC1=N[N-]CC1 | N | 1533 |

CC(=O)NC1=NNCC1:

| ion formed | atom | deprotonation enthalpy (kJ/mol) |
| --- | --- | --- |
| CC(=O)[N-]C1=NNCC1 | N | 1461 |
| [CH2-]C(=O)NC1=NNCC1 | C | 1529 |
| CC(=O)NC1=N[N-]CC1 | N | 1532 |

CC(=O)OC1=NNCC1:

| ion formed | atom | deprotonation enthalpy (kJ/mol) |
| --- | --- | --- |
| [CH2-]C(=O)OC1=NNCC1 | C | 1505 |
| CC(=O)OC1=N[N-]CC1 | N | 1534 |

CC(C)(C)C1=NNCC1:

| ion formed | atom | deprotonation enthalpy (kJ/mol) |
| --- | --- | --- |
| CC(C)(C)C1=N[N-]CC1 | N | 1568 |

COC(=O)C1=NNCC1:

| ion formed | atom | deprotonation enthalpy (kJ/mol) |
| --- | --- | --- |
| COC(=O)C1=N[N-]CC1 | N | 1472 |

COCC1=NNCC1:

| ion formed | atom | deprotonation enthalpy (kJ/mol) |
| --- | --- | --- |
| COCC1=N[N-]CC1 | N | 1543 |

COc1ccc(C2=NNCC2)cc1:

| ion formed | atom | deprotonation enthalpy (kJ/mol) |
| --- | --- | --- |
| COc1ccc(C2=N[N-]CC2)cc1 | N | 1520 |

CP(C)C1=NNCC1:

| ion formed | atom | deprotonation enthalpy (kJ/mol) |
| --- | --- | --- |
| CP(C)C1=N[N-]CC1 | N | 1529 |

CS(=O)(=O)C1=NNCC1:

| ion formed | atom | deprotonation enthalpy (kJ/mol) |
| --- | --- | --- |
| CS(=O)(=O)C1=N[N-]CC1 | N | 1450 |
| [CH2-]S(=O)(=O)C1=NNCC1 | C | 1518 |